**Electron affinities of radicals (computed, isolated molecules, 298.15 K, machine-learned potential, ±0.02 eV)**

{"radical": "CC(C)(C)C=CB([O])O", "anion": "CC(C)(C)C=CB([O-])O", "electron_affinity_ev": 3.071}